Computed deprotonation enthalpies (gas phase, 298.15 K, ±0.5 kcal/mol)

CP(C)NC(C(N)=O)C(=O)O:

ion formed	atom	deprotonation enthalpy (kcal/mol)
CP(C)NC(C(N)=O)C(=O)[O-]	O	330.8
CP(C)N[C-](C(N)=O)C(=O)O	C	337.2

CP(C)NC(Cc1ccccc1)C(=O)O:

ion formed	atom	deprotonation enthalpy (kcal/mol)
CP(C)NC(Cc1ccccc1)C(=O)[O-]	O	333.3
CP(C)N[C-](Cc1ccccc1)C(=O)O	C	358.3

CS(=O)C(NS)C(=O)O:

ion formed	atom	deprotonation enthalpy (kcal/mol)
CS(=O)C(NS)C(=O)[O-]	O	326.3
CS(=O)C(N[S-])C(=O)O	S	330.0
CS(=O)[C-](NS)C(=O)O	C	344.2
[CH2-]S(=O)C(NS)C(=O)O	C	352.9

CS(=O)C(Nc1ccc([N+](=O)[O-])cc1)C(=O)O:

ion formed	atom	deprotonation enthalpy (kcal/mol)
CS(=O)C(Nc1ccc([N+](=O)[O-])cc1)C(=O)[O-]	O	316.1
CS(=O)C([N-]c1ccc([N+](=O)[O-])cc1)C(=O)O	N	329.3
CS(=O)[C-](Nc1ccc([N+](=O)[O-])cc1)C(=O)O	C	333.6
[CH2-]S(=O)C(Nc1ccc([N+](=O)[O-])cc1)C(=O)O	C	344.6

CSC(N)C(=O)O:

ion formed	atom	deprotonation enthalpy (kcal/mol)
CSC(N)C(=O)[O-]	O	336.0
CS[C-](N)C(=O)O	C	357.9

CSC(NN(C)C)C(=O)O:

ion formed	atom	deprotonation enthalpy (kcal/mol)
CSC(NN(C)C)C(=O)[O-]	O	335.4
CS[C-](NN(C)C)C(=O)O	C	351.3